Tautomers (calculated, isolated molecules, 298.15 K, ±0.7 kcal/mol)

tautomer A	tautomer B	ΔH (A to B) (kcal/mol)	ΔG (A to B) (kcal/mol)
CN(C)C1=CC(=Cc2ccccc2)NC(F)=N1	CN(C)c1cc(Cc2ccccc2)nc(F)n1	-20.3	-21.0
CN(C)C1=CC(=Cc2ccccc2)N=C(F)N1	CN(C)c1cc(Cc2ccccc2)nc(F)n1	-25.3	-26.2